Geometry and vibrations of COC(=O)[C@@H]1OCC[C@@H]1F, C6H9FO3, computed (isolated molecules, Å, at the energy minimum)

Vibrational wavenumbers, cm⁻¹: 43, 70, 109, 153, 184, 215, 254, 342, 358, 434, 466, 642, 684, 726, 839, 857, 883, 932, 964, 973, 1021, 1047, 1054, 1143, 1158, 1186, 1217, 1227, 1240, 1250, 1301, 1320, 1343, 1366, 1382, 1404, 1476, 1479, 1497, 1508, 1530, 1826, 3045, 3067, 3076, 3090, 3128, 3139, 3146, 3151, 3183
Zero-point energy: 96.0 kcal/mol
Entropy at 298.15 K (vibrations below 60 cm^-1 counted as 60): 406.9 J/(mol K)
Rotational constants (GHz): 2.621, 1.002, 0.864

19
C6H9FO3
H -1.6189 0.5335 -1.7204
C -0.9897 0.2048 0.9230
O 1.2922 0.1484 -1.5026
H 3.0283 1.4813 -0.0628
H -2.8655 1.1065 0.3522
H 0.0553 -1.7092 0.7535
C 3.2301 0.4628 0.2576
C -0.1896 -0.8517 0.1281
H -0.9728 0.0297 1.9947
C -2.3628 0.1453 0.2825
C 1.1051 -0.2425 -0.3855
H -2.8367 -0.7658 -1.6662
C -2.0179 -0.2951 -1.1308
H 3.7284 -0.0741 -0.5450
O 2.0049 -0.1932 0.6065
O -1.0126 -1.2850 -0.9276
H -2.9653 -0.6188 0.7720
F -0.4451 1.4689 0.7128
H 3.8326 0.4542 1.1580